Deprotonation enthalpies (calculated, isolated molecules, 298.15 K, ±0.02 eV)

Nc1ccc([N+](=O)[O-])o1

ion formed: atom, deprotonation enthalpy (eV)
[NH-]c1ccc([N+](=O)[O-])o1: N, 14.456

NS(=O)(=O)c1cc2cncnc2c(Cc2ccsn2)c1S

NS(=O)(=O)c1cc2cncnc2c(Cc2ccsn2)c1[S-]: S, 13.557
[NH-]S(=O)(=O)c1cc2cncnc2c(Cc2ccsn2)c1S: N, 14.298

CCNc1cccc(CN)c1

CC[N-]c1cccc(CN)c1: N, 15.665
CCNc1cccc(C[NH-])c1: N, 17.041

CSC1CC(C=O)CCC1=O

CS[C-]1CC(C=O)CCC1=O: C, 15.251
CSC1C[C-](C=O)CCC1=O: C, 15.294
CSC1CC(C=O)C[CH-]C1=O: C, 15.543

NC1CC(Cc2ccccc2)CCC1C(=O)O

NC1CC(Cc2ccccc2)CCC1C(=O)[O-]: O, 14.745
NC1CC(Cc2ccccc2)CC[C-]1C(=O)O: C, 15.878